**Bond dissociation enthalpies of CS(=O)(=O)c1cccc(C(=O)CC2OCCCS2)c1 (calculated, isolated molecules, 298.15 K, some bonds left out, ±0.7 kcal/mol)**

bond	radicals formed	bond dissociation enthalpy (kcal/mol)
C-H	CS(=O)(=O)c1[c]ccc(C(=O)CC2OCCCS2)c1 + hydrogen atom, [H]	114.6
C-H	CS(=O)(=O)c1[c]c(C(=O)CC2OCCCS2)ccc1 + hydrogen atom, [H]	113.3
C-H	CS(=O)(=O)c1c[c]cc(C(=O)CC2OCCCS2)c1 + hydrogen atom, [H]	113.2
C-H	CS(=O)(=O)c1cc[c]c(C(=O)CC2OCCCS2)c1 + hydrogen atom, [H]	112.8
C-H	[CH2]S(=O)(=O)c1cccc(C(=O)CC2OCCCS2)c1 + hydrogen atom, [H]	104.3
C-H	CS(=O)(=O)c1cccc(C(=O)CC2OC[CH]CS2)c1 + hydrogen atom, [H]	99.9
C-C	CS(=O)(=O)c1c[c]ccc1 + O=[C]CC1OCCCS1	98.6
C-H	CS(=O)(=O)c1cccc(C(=O)[CH]C2OCCCS2)c1 + hydrogen atom, [H]	94.5
C-H	CS(=O)(=O)c1cccc(C(=O)CC2OCC[CH]S2)c1 + hydrogen atom, [H]	93.8
C-H	CS(=O)(=O)c1cccc(C(=O)C[C]2OCCCS2)c1 + hydrogen atom, [H]	90.3
C-C	CS(=O)(=O)c1cccc([C]=O)c1 + [CH2]C1OCCCS1	85.7
C-S	C[S](=O)=O + O=C(CC1OCCCS1)c1c[c]ccc1	82.8
C-C	[CH2]C(=O)c1cccc(S(C)(=O)=O)c1 + [CH]1OCCCS1	78.8
C-S	methyl radical, [CH3] + O=C(CC1OCCCS1)c1cccc([S](=O)=O)c1	71.9